Computed conformers (isolated molecules, atoms numbered as in the SMILES, hydrogens last, from a machine-learned potential, ±0.4 kJ/mol)

**CS[C@H]1COC(=O)[C@H]1c1ccc(C#N)cc1**

conformer: shape | ΔE (kJ/mol)
1: C1-S2-C3-C4 163°; C6-C8-C9-C10 34° | 0.0
2: C1-S2-C3-C4 75°; C6-C8-C9-C10 27° | 3.1
3: C1-S2-C3-C4 -55°; C6-C8-C9-C10 -170° | 3.2
4: C1-S2-C3-C4 68°; C6-C8-C9-C10 27° | 3.8
5: C1-S2-C3-C4 165°; C6-C8-C9-C10 -145° | 4.8

**ONc1ccccc1Cl**

1: H10-O1-N2-C3 -123°; O1-N2-C3-C4 27° | 0.0
2: H10-O1-N2-C3 110°; O1-N2-C3-C4 115° | 10.3
3: H10-O1-N2-C3 -57°; O1-N2-C3-C4 -27° | 10.3

**C[Si](C)(C)O/C=C\[SiH3]**

1: C1-Si2-O5-C6 60°; Si2-O5-C6-C7 -180° | 0.0
2: C1-Si2-O5-C6 174°; Si2-O5-C6-C7 156° | 0.4

**CN(C)[C@H]1CN(CO)CCO1**

1: C1-N2-C4-C5 169°; C5-N6-C7-O8 60°; N6-C7-O8-H23 76°; N2 on C4 equatorial; C7 on N6 equatorial | 0.0
2: C1-N2-C4-C5 169°; C5-N6-C7-O8 63°; N6-C7-O8-H23 -180°; N2 on C4 equatorial; C7 on N6 equatorial | 3.5
3: C1-N2-C4-C5 59°; C5-N6-C7-O8 -167°; N6-C7-O8-H23 54°; N2 on C4 equatorial; C7 on N6 equatorial | 9.2
4: C1-N2-C4-C5 58°; C5-N6-C7-O8 -70°; N6-C7-O8-H23 -52°; N2 on C4 equatorial; C7 on N6 equatorial | 9.4
5: C1-N2-C4-C5 -67°; C5-N6-C7-O8 -68°; N6-C7-O8-H23 178°; N2 on C4 equatorial; C7 on N6 axial | 11.9

**NCOC(=O)[C@H](O)C1CC1**

1: H11-N1-C2-O3 62°; N1-C2-O3-C4 -177°; C2-O3-C4-O5 1°; O3-C4-C6-O7 -173°; C4-C6-O7-H16 -6°; hydrogen bond O7-H···O5 2.03 Å | 0.0
2: H11-N1-C2-O3 -61°; N1-C2-O3-C4 -179°; C2-O3-C4-O5 1°; O3-C4-C6-O7 -151°; C4-C6-O7-H16 -37°; hydrogen bond O7-H···O5 2.22 Å | 8.8
3: H11-N1-C2-O3 -62°; N1-C2-O3-C4 179°; C2-O3-C4-O5 -1°; O3-C4-C6-O7 21°; C4-C6-O7-H16 -25° | 11.1
4: H11-N1-C2-O3 61°; N1-C2-O3-C4 179°; C2-O3-C4-O5 0°; O3-C4-C6-O7 39°; C4-C6-O7-H16 -47° | 13.3

**COC(=O)c1cccc(C(=O)OCS)c1**

1: C1-O2-C3-O4 0°; O2-C3-C5-C6 179°; C8-C9-C10-O11 -2°; C9-C10-O12-C13 179°; C10-O12-C13-S14 -78° | 0.0
2: C1-O2-C3-O4 0°; O2-C3-C5-C6 0°; C8-C9-C10-O11 3°; C9-C10-O12-C13 -179°; C10-O12-C13-S14 78° | 0.7
3: C1-O2-C3-O4 0°; O2-C3-C5-C6 -1°; C8-C9-C10-O11 177°; C9-C10-O12-C13 179°; C10-O12-C13-S14 -78° | 2.0
4: C1-O2-C3-O4 0°; O2-C3-C5-C6 -179°; C8-C9-C10-O11 2°; C9-C10-O12-C13 179°; C10-O12-C13-S14 177° | 8.8
5: C1-O2-C3-O4 0°; O2-C3-C5-C6 180°; C8-C9-C10-O11 180°; C9-C10-O12-C13 -180°; C10-O12-C13-S14 170° | 9.3